Distorted molecules, computed positions (Å) and forces (eV/Å, ±0.009). Atoms in the order of the SMILES, hydrogens last

## CC(=O)C[C@H](N)C(=O)NCO

Energy above the relaxed shape: 10.949 eV

C1: at (3.052, 1.969, 0.419); force (18.722, 6.109, 7.885)
C2: at (1.862, 1.834, 0.240); force (-18.032, 6.992, -4.667)
O3: at (0.981, 2.882, -0.005); force (4.132, -3.047, 1.230)
C4: at (1.182, 0.687, 0.141); force (2.383, -12.188, 0.956)
C5: at (-0.140, 0.461, -0.359); force (-5.460, 5.850, -0.288)
N6: at (-1.119, 1.108, 0.607); force (-2.298, -8.065, -1.915)
C7: at (-0.791, -0.795, -0.661); force (8.520, -6.777, -1.688)
O8: at (0.147, -1.872, -1.011); force (-4.782, 5.380, 1.357)
N9: at (-2.045, -1.109, -0.596); force (-0.126, 4.045, 1.555)
C10: at (-2.341, -2.371, -0.697); force (-5.727, -8.768, -0.406)
O11: at (-1.821, -3.376, 0.172); force (-7.144, 3.333, 3.137)
H12: at (3.901, 1.563, -0.152); force (-0.885, -0.345, 0.203)
H13: at (3.380, 3.223, 0.662); force (-1.123, -3.543, -1.217)
H14: at (3.336, 1.656, 1.769); force (-0.765, 0.285, -3.780)
H15: at (1.824, -0.252, -0.501); force (-1.078, 2.552, 1.630)
H16: at (1.338, 0.117, 1.280); force (-0.701, 1.275, -2.840)
H17: at (-0.418, 1.139, -1.349); force (1.253, -1.488, 2.099)
H18: at (-1.009, 1.945, 0.833); force (1.703, 9.997, 0.067)
H19: at (-1.059, 0.868, 1.569); force (0.399, -2.436, 0.872)
H20: at (-2.696, -0.716, 0.029); force (-0.012, 2.108, 0.579)
H21: at (-2.245, -2.750, -1.654); force (0.846, -0.457, -2.155)
H22: at (-3.565, -2.590, -0.582); force (3.001, 1.248, 0.097)
H23: at (-1.059, -3.657, -0.093); force (7.174, -2.062, -2.710)

## FC(F)(F)O/C=C/OC[SiH3]

Energy above the relaxed shape: 7.297 eV

F1: at (-3.488, 2.662, 1.334); force (-2.027, 1.856, -2.476)
C2: at (-2.630, 1.764, 1.305); force (4.021, -3.278, 1.554)
F3: at (-3.208, 0.566, 1.586); force (0.764, 1.120, -0.787)
F4: at (-1.856, 2.093, 2.402); force (0.399, -1.129, -1.597)
O5: at (-1.713, 1.554, 0.031); force (-13.522, 10.194, 2.175)
C6: at (-0.777, 0.841, 0.163); force (9.871, -3.376, -10.266)
C7: at (-0.161, 0.600, -1.152); force (0.275, -0.451, 5.294)
O8: at (1.042, -0.171, -1.295); force (-2.938, 3.969, -2.734)
C9: at (1.334, -0.848, -0.169); force (-0.485, -13.978, -16.437)
Si10: at (2.705, -1.929, -0.896); force (3.011, 0.536, 2.851)
H11: at (-0.818, 0.303, 0.901); force (1.092, -5.995, 7.897)
H12: at (-0.604, 1.351, -1.783); force (1.040, -0.316, -1.432)
H13: at (1.315, -0.436, 0.537); force (0.834, 11.281, 18.012)
H14: at (0.492, -1.569, 0.011); force (0.261, -0.146, -0.113)
H15: at (3.200, -3.049, 0.268); force (-0.648, 1.531, -1.781)
H16: at (2.367, -2.548, -2.123); force (-0.685, -0.609, -0.762)
H17: at (3.916, -0.941, -1.293); force (-1.264, -1.209, 0.603)

## F/N=C\C=C/OC(F)(F)F

Energy above the relaxed shape: 1.051 eV

F1: at (2.331, -2.803, -0.892); force (-0.578, 0.962, -0.129)
N2: at (1.952, -1.625, -1.682); force (10.356, -9.749, -7.310)
C3: at (1.222, -0.927, -1.181); force (-9.168, 8.320, 6.867)
C4: at (0.633, -1.071, 0.135); force (-0.544, 0.329, 0.619)
C5: at (-0.219, -0.176, 0.635); force (0.093, -0.137, 0.010)
O6: at (-0.571, 0.935, -0.098); force (-0.004, 0.026, -0.032)
C7: at (-1.438, 1.785, 0.501); force (0.013, 0.009, 0.022)
F8: at (-1.660, 2.780, -0.328); force (0.000, 0.006, -0.006)
F9: at (-0.949, 2.268, 1.641); force (-0.002, -0.002, -0.014)
F10: at (-2.593, 1.191, 0.788); force (-0.015, -0.010, 0.000)
H11: at (0.972, -0.076, -1.799); force (-0.166, 0.227, 0.030)
H12: at (0.888, -1.928, 0.735); force (0.016, 0.015, -0.054)
H13: at (-0.670, -0.262, 1.612); force (-0.001, 0.002, -0.004)

## CO/C(Cc1ccc(Cl)cc1)=N\CCC(=O)O

Energy above the relaxed shape: 0.374 eV

C1: at (-2.290, -1.196, 1.491); force (-0.106, 1.024, -1.535)
O2: at (-2.081, -0.524, 0.189); force (-0.143, -0.889, 1.542)
C3: at (-1.000, -0.864, -0.559); force (0.040, -0.462, 1.347)
C4: at (0.068, -1.786, -0.005); force (-1.141, 0.774, 0.812)
C5: at (0.893, -1.106, 1.064); force (0.688, 0.107, -0.171)
C6: at (1.278, 0.223, 0.913); force (-1.302, 0.391, -1.357)
C7: at (2.079, 0.842, 1.837); force (0.398, 1.811, -0.732)
C8: at (2.575, 0.117, 2.862); force (0.801, 0.018, 2.028)
Cl9: at (3.568, 0.880, 4.092); force (-0.091, -0.026, -0.338)
C10: at (2.245, -1.200, 3.063); force (-0.141, -0.584, -0.198)
C11: at (1.414, -1.813, 2.157); force (-0.988, -1.133, -1.140)
N12: at (-0.847, -0.339, -1.675); force (0.263, 0.829, -1.602)
C13: at (-1.824, 0.653, -2.120); force (0.472, 0.086, -0.110)
C14: at (-1.180, 1.467, -3.236); force (0.060, 0.672, -0.104)
C15: at (0.017, 2.288, -2.741); force (-1.564, -1.655, -0.969)
O16: at (0.220, 2.511, -1.588); force (0.625, 0.678, 0.761)
O17: at (0.805, 2.671, -3.761); force (-0.908, -0.434, -0.075)
H18: at (-3.146, -0.698, 1.892); force (-0.565, 0.182, 0.151)
H19: at (-2.508, -2.238, 1.351); force (0.036, -0.462, -0.091)
H20: at (-1.478, -1.023, 2.159); force (0.744, -0.047, 0.256)
H21: at (0.657, -2.083, -0.839); force (0.517, -0.299, -0.543)
H22: at (-0.423, -2.636, 0.440); force (-0.002, -0.596, 0.049)
H23: at (0.883, 0.823, 0.064); force (0.346, -0.550, 0.653)
H24: at (2.344, 1.903, 1.731); force (-0.161, -0.603, 0.041)
H25: at (2.626, -1.759, 3.881); force (0.340, -0.180, 0.578)
H26: at (1.149, -2.893, 2.200); force (0.327, 0.882, 0.380)
H27: at (-2.156, 1.318, -1.311); force (0.185, -0.205, -0.140)
H28: at (-2.702, 0.132, -2.492); force (-0.146, 0.019, -0.129)
H29: at (-1.904, 2.196, -3.640); force (0.199, -0.228, 0.061)
H30: at (-0.838, 0.855, -4.074); force (-0.128, -0.033, 0.202)
H31: at (1.462, 3.189, -3.336); force (1.345, 0.918, 0.372)